Reaction enthalpies from bond strengths, calculated (isolated molecules, 298.15 K, bond dissociation enthalpies in kcal/mol, from a machine-learned potential, ±0.5 kcal/mol):

C#CCCC(=N)C(C)C + hydrogen sulfide (S) -> CC(C)C(=N)CS + propyne (C#CC); broken C-C in C#CCCC(=N)C(C)C 69.5, S-H in hydrogen sulfide (S) 90.9; formed C-S in CC(C)C(=N)CS 65.7, C-H in propyne (C#CC) 91.5; ΔH 160.4 - 157.2 = 3.2 kcal/mol

O=Cc1ncnc(S)n1 + hydrogen chloride (Cl) -> O=Cc1nc(S)nc(Cl)n1 + hydrogen ([H][H]); broken C-H in O=Cc1ncnc(S)n1 108.8, Cl-H in hydrogen chloride (Cl) 103.0; formed C-Cl in O=Cc1nc(S)nc(Cl)n1 93.0, H-H in hydrogen ([H][H]) 104.1; ΔH 211.8 - 197.1 = 14.7 kcal/mol